Bonds broken and formed (computed, isolated molecules, 298.15 K, bond dissociation enthalpies in kJ/mol, from a machine-learned potential, ±2 kJ/mol)

Nc1ccc(-c2ccc(C3CO3)[nH]2)cc1 + Br → BrC1CO1 + Nc1ccc(-c2ccc[nH]2)cc1: ΔH 46.7 kJ/mol
  broken: C-C in Nc1ccc(-c2ccc(C3CO3)[nH]2)cc1 493.2, Br-H in Br 364.7
  formed: C-Br in BrC1CO1 310.6, C-H in Nc1ccc(-c2ccc[nH]2)cc1 500.6

CC(=O)OC=C(C)O + OO → CC(=O)OC=C(O)CO + O: ΔH -249.6 kJ/mol
  broken: C-H in CC(=O)OC=C(C)O 371.0, O-O in OO 209.5
  formed: C-O in CC(=O)OC=C(O)CO 333.7, H-O in O 496.4

Nc1cc(O)n[nH]1 + O → NO + Oc1cc[nH]n1: ΔH 187.8 kJ/mol
  broken: N-C in Nc1cc(O)n[nH]1 456.4, O-H in O 496.4
  formed: N-O in NO 265.9, C-H in Oc1cc[nH]n1 499.1